Geometry, computed (gas phase, Å, at the energy minimum):

N#C[C@@H]1C[C@@H](CO)CC[C@@H]1F, C8H12FNO

Rotational constants (GHz): 1.806, 0.753, 0.643

23
N#C[C@@H]1C[C@@H](CO)CC[C@@H]1F C8H12FNO
H 1.9822 0.6833 0.6364
H 0.3067 2.4748 1.1594
C 0.9169 0.4520 0.6615
C 0.5834 -0.6485 -0.3442
H 1.5777 -3.1544 1.4176
F -2.1084 2.5469 0.1559
H 2.4606 -1.6707 -0.1395
C 0.1091 1.7295 0.3884
H 0.8718 -0.3014 -1.3422
H -1.6376 1.0578 1.4072
N 0.8277 2.7349 -1.9255
O 1.0728 -2.3600 1.2425
H -1.5145 0.7210 -1.6125
C 0.4975 2.3146 -0.9002
C -1.7292 0.3320 -0.6149
H -2.7983 0.1300 -0.5612
C 1.3933 -1.8993 -0.0654
H -1.1511 -1.6873 -1.0986
H 1.1526 -2.6630 -0.8105
H -1.1969 -1.3550 0.6231
C -0.9179 -0.9338 -0.3451
H 0.6809 0.1033 1.6677
C -1.3793 1.3934 0.4002

N#C[C@@H]1C[C@@H](CO)CC[C@H]1F, C8H12FNO

Rotational constants (GHz): 1.404, 0.869, 0.676

23
N#C[C@@H]1C[C@@H](CO)CC[C@H]1F C8H12FNO
C -0.0352 -0.8882 -0.0819
H -0.6584 3.0062 -0.1146
H -0.7490 -0.2413 1.8408
H -2.0026 1.0299 -0.6395
H 1.9334 -0.3591 -0.7940
C -0.3588 2.0254 0.2542
C 0.3755 -2.2597 0.4107
N -0.0300 1.4379 -3.1042
H 1.5904 -3.6619 -0.1913
C 0.7712 1.4545 -0.6072
H -0.5060 -2.9053 0.4681
H -0.4335 -1.0067 -1.0952
C 0.3410 1.4476 -2.0088
O 1.3314 -2.7912 -0.4950
C -1.1225 -0.3029 0.8153
F 0.1719 2.2177 1.5286
H -1.9926 -0.9608 0.8291
H 0.8012 -2.1731 1.4169
H 1.5976 0.1443 0.8608
H -2.2764 1.5226 1.0266
C 1.1671 0.0489 -0.1384
C -1.5420 1.0877 0.3495
H 1.6262 2.1275 -0.5306

N#C[C@@H]1C[C@H](CO)CC[C@@H]1F, C8H12FNO

Rotational constants (GHz): 1.562, 0.792, 0.587

23
N#C[C@@H]1C[C@H](CO)CC[C@@H]1F C8H12FNO
N 1.7021 2.4607 -2.7971
C 0.9889 1.8879 -2.0900
C 0.6272 -0.6117 2.1998
H 1.6306 -0.0290 -0.2811
H -0.0647 -1.1750 2.8333
C -0.6224 0.0334 -1.9155
C 0.8411 0.6500 0.0487
H -1.5150 -1.7271 0.9172
C -1.5499 -0.7177 -0.9842
H -1.1539 0.4170 -2.7862
H -2.0011 -1.5423 -1.5347
H -0.0713 -1.9667 -0.0565
C -0.1105 -0.0870 0.9860
C -0.8125 -1.2246 0.2507
H -0.6784 1.8756 -0.8630
F 0.3404 -0.8511 -2.3923
C 0.0915 1.1679 -1.1833
H -0.8654 0.6224 1.3440
O 1.1649 0.4973 2.9050
H -2.3565 -0.0411 -0.6904
H 1.6753 0.1712 3.6472
H 1.3161 1.4802 0.5669
H 1.4236 -1.2902 1.8757

CS(=O)(=O)[C@@H]1CN(/C(F)=N/O)C[C@@H](F)[C@@H]1C#N, C8H11F2N3O3S

Rotational constants (GHz): 0.653, 0.284, 0.246

28
CS(=O)(=O)[C@@H]1CN(/C(F)=N/O)C[C@@H](F)[C@@H]1C#N C8H11F2N3O3S
F 2.9300 -1.4397 -0.6775
C -1.6998 0.0082 0.4757
C -0.5510 -1.2070 -1.4334
S -0.1887 1.2187 2.4908
H 1.1459 2.7094 1.2383
O -1.4822 1.3115 3.1020
H -0.2690 -0.9251 1.7441
O 0.9581 0.8305 3.2556
H -2.6608 -1.1558 -1.0773
C 0.8074 0.0473 0.1781
H 2.8878 -2.4299 -3.9783
H 1.7567 0.0111 0.7050
H 0.2279 3.4681 2.5624
H -0.5581 -2.1383 -1.9922
N 0.6948 -1.1287 -0.6846
H -2.4924 -0.1044 1.2146
O 3.0605 -2.2061 -3.0617
N -2.1031 2.2008 -0.9019
C 0.1794 2.7679 1.7305
C 1.8219 -1.4494 -1.4037
H 0.7633 0.9686 -0.4181
N 1.7980 -1.7672 -2.6331
C -0.3377 0.0060 1.1761
C -1.9427 1.2408 -0.2778
H -0.6108 3.0518 1.0423
C -1.7391 -1.1788 -0.4963
H -0.6441 -0.3837 -2.1524
F -1.7521 -2.3265 0.2726

CS(=O)(=O)[C@@H]1CN(/C(F)=N/O)C[C@H](F)[C@@H]1C#N, C8H11F2N3O3S

Rotational constants (GHz): 0.566, 0.309, 0.235

28
CS(=O)(=O)[C@@H]1CN(/C(F)=N/O)C[C@H](F)[C@@H]1C#N C8H11F2N3O3S
H -2.3585 -1.9645 -0.5599
S 2.0130 1.5644 -0.7496
C 1.5967 -1.6696 -0.4210
H -1.0604 -1.0170 -2.4118
F -3.7234 -0.4878 0.6331
H 2.1504 1.4350 1.6003
O 1.5336 2.9103 -0.6479
C -0.3130 0.5485 0.3794
H 1.3722 -0.8442 -2.3208
O 2.8738 1.1733 -1.8269
H 0.0045 1.0693 -1.6664
H -0.5387 1.5705 0.6704
C 0.8166 -0.8863 -1.3847
C 2.8019 1.1619 0.7752
C -0.5465 -1.5444 -1.6076
H -0.8913 -2.1249 0.4263
O -3.6742 0.9801 2.6680
N -1.5645 -0.1366 0.0749
N -2.4433 0.7957 2.0215
C -1.3881 -1.5272 -0.3476
C 0.5436 0.5365 -0.8782
H 3.6954 1.7831 0.7852
H -3.4235 1.5298 3.4133
F -0.3637 -2.8522 -1.9973
C -2.5791 0.0815 0.9814
H 3.0698 0.1100 0.7991
H 0.2058 0.0592 1.2124
N 2.1912 -2.2546 0.3795

CC(=O)N[C@@H]1C(=O)N[C@@H]1CN, C6H11N3O2

Rotational constants (GHz): 1.547, 0.797, 0.654

22
CC(=O)N[C@@H]1C(=O)N[C@@H]1CN C6H11N3O2
H 0.5818 -3.9179 1.2089
H -0.4257 2.5352 -2.3311
O -1.4450 -2.6113 0.1731
C -0.6383 -0.1778 -0.8999
O 0.6563 0.0073 -3.0921
N 0.1255 -0.9856 -0.0163
H 0.9819 -0.5887 0.3357
H 1.5662 -2.4579 1.4527
C -0.9645 1.3001 -0.5091
H -0.5928 1.3098 1.5810
H -1.5321 -0.7346 -1.1747
C 0.0356 0.4227 -2.1542
C 0.5560 -2.8607 1.4564
C -0.2331 1.8472 0.7019
N -0.3754 1.6860 -1.7935
H 1.5607 2.1112 -0.2348
C -0.3562 -2.1613 0.4799
H -2.0311 1.5115 -0.4326
N 1.2070 1.6239 0.5787
H 0.1352 -2.7611 2.4555
H 1.6889 2.0003 1.3832
H -0.5009 2.9015 0.8313